Isomers, calculated (isolated molecules, 298.15 K)

C7H11F3N2O (±0.2 kcal/mol):

isomer                            enthalpy above the lowest of these (kcal/mol)
O=C[C@@H]1CNC[C@@H](NC(F)(F)F)C1  0.0
O=C[C@@H]1CNC[C@H](NC(F)(F)F)C1   0.4

C10H12OS (±0.2 kcal/mol):

isomer                         enthalpy above the lowest of these (kcal/mol)
CS[C@@H]1C[C@@H]1/C=C/c1ccco1  0.0
CS[C@@H]1C[C@@H]1/C=C\c1ccco1  1.6
CS[C@@H]1C[C@H]1/C=C\c1ccco1   0.7
CS[C@@H]1C[C@H]1/C=C/c1ccco1   0.8

C9H11NO3 (±0.6 kcal/mol):

isomer                           enthalpy above the lowest of these (kcal/mol)
C=C[C@@H](CC#N)OC(=O)C[C@H]1CO1  28.9
C=C[C@@H](CC#N)OC(=O)CC(C)=O     0.0

C11H11NO2 (±0.2 kcal/mol):

isomer                           enthalpy above the lowest of these (kcal/mol)
COC[C@@H]1O[C@@H]1c1ccc(C#N)cc1  0.6
COC[C@@H]1O[C@H]1c1ccc(C#N)cc1   0.0

C11H19N3O2S3 (±0.3 kcal/mol):

isomer                                       enthalpy above the lowest of these (kcal/mol)
CN(C)[C@@H]1CSC[C@@H]1SCn1ccc(S(C)(=O)=O)n1  1.2
CN(C)[C@@H]1CSC[C@H]1SCn1ccc(S(C)(=O)=O)n1   0.0

C14H16O (±0.2 kcal/mol):

isomer                      enthalpy above the lowest of these (kcal/mol)
COc1ccc(/C=C/C=C/C2CC2)cc1  0.0
COc1ccc(/C=C\C=C/C2CC2)cc1  2.2
COc1ccc(/C=C/C=C\C2CC2)cc1  1.2
COc1ccc(/C=C\C=C\C2CC2)cc1  1.0

C8H12O3S (±0.2 kcal/mol):

isomer                     enthalpy above the lowest of these (kcal/mol)
CS(=O)(=O)/C=C/C=C/C=C\CO  1.7
CS(=O)(=O)/C=C/C=C/C=C/CO  0.0
CS(=O)(=O)/C=C/C=C\C=C/CO  2.7
CS(=O)(=O)/C=C/C=C\C=C\CO  1.4

C9H14OS (±0.2 kcal/mol):

isomer                          enthalpy above the lowest of these (kcal/mol)
C=C[C@@H](S)C[C@H](C=C)C(C)=O   1.0
C=C[C@@H](S)C[C@@H](C=C)C(C)=O  0.0